**Bonds broken and formed, computed (isolated molecules, 298.15 K, bond dissociation enthalpies in kJ/mol, ±3 kJ/mol)**

NC(=O)CNS(=O)(=O)Cc1ccccc1 + ammonia, N -> NCC(N)=O + NS(=O)(=O)Cc1ccccc1: ΔH 16.1 kJ/mol
  broken: C-N in NC(=O)CNS(=O)(=O)Cc1ccccc1 365.7, N-H in ammonia, N 448.6
  formed: C-N in NCC(N)=O 352.4, N-H in NS(=O)(=O)Cc1ccccc1 445.8